Bonds broken and formed, calculated (isolated molecules, 298.15 K, bond dissociation enthalpies in kJ/mol, ±3 kJ/mol)

CC(=O)NCNS(=O)(=O)c1cccc(C2CC2)c1 + hydrogen fluoride, F → CC(=O)NCNS(=O)(=O)c1cccc(F)c1 + cyclopropane, C1CC1: ΔH 64 kJ/mol
  broken: C-C in CC(=O)NCNS(=O)(=O)c1cccc(C2CC2)c1 476, F-H in hydrogen fluoride, F 570
  formed: C-F in CC(=O)NCNS(=O)(=O)c1cccc(F)c1 527, C-H in cyclopropane, C1CC1 455